## Computed conformers (isolated molecules, atoms numbered as in the SMILES, hydrogens last, ±0.4 kJ/mol)

### C[Si](C)(C)[C@@H]1[C@H]2CCC[C@]23CCCS[C@H]13

| conformer | shape | energy above the lowest (kJ/mol) |
| --- | --- | --- |
| 1 | C1-Si2-C5-C6 46° | 0.00 |
| 2 | C1-Si2-C5-C6 179° | 6.47 |

### O=C(O)C[C@@H]1CCC=C1c1ccccc1

| conformer | shape | energy above the lowest (kJ/mol) |
| --- | --- | --- |
| 1 | O1-C2-O3-H16 -1°; O1-C2-C4-C5 -13°; C2-C4-C5-C6 -72°; C8-C9-C10-C11 159° | 0.00 |
| 2 | O1-C2-O3-H16 0°; O1-C2-C4-C5 109°; C2-C4-C5-C6 -61°; C8-C9-C10-C11 144° | 3.11 |
| 3 | O1-C2-O3-H16 1°; O1-C2-C4-C5 -71°; C2-C4-C5-C6 62°; C8-C9-C10-C11 -25° | 4.43 |
| 4 | O1-C2-O3-H16 0°; O1-C2-C4-C5 87°; C2-C4-C5-C6 58°; C8-C9-C10-C11 145° | 7.65 |
| 5 | O1-C2-O3-H16 1°; O1-C2-C4-C5 -131°; C2-C4-C5-C6 -169°; C8-C9-C10-C11 128° | 10.53 |

### O=C(O)CCc1cccc(-c2ccc(Cl)cc2)c1

| conformer | shape | energy above the lowest (kJ/mol) |
| --- | --- | --- |
| 1 | O1-C2-O3-H19 1°; O1-C2-C4-C5 21°; C2-C4-C5-C6 71°; C4-C5-C6-C7 83°; C9-C10-C11-C12 37° | 0.00 |
| 2 | O1-C2-O3-H19 1°; O1-C2-C4-C5 29°; C2-C4-C5-C6 70°; C4-C5-C6-C7 82°; C9-C10-C11-C12 142° | 1.92 |
| 3 | O1-C2-O3-H19 -1°; O1-C2-C4-C5 -22°; C2-C4-C5-C6 -71°; C4-C5-C6-C7 100°; C9-C10-C11-C12 -141° | 2.23 |
| 4 | O1-C2-O3-H19 0°; O1-C2-C4-C5 1°; C2-C4-C5-C6 180°; C4-C5-C6-C7 -87°; C9-C10-C11-C12 -141° | 3.48 |
| 5 | O1-C2-O3-H19 0°; O1-C2-C4-C5 -1°; C2-C4-C5-C6 -180°; C4-C5-C6-C7 -94°; C9-C10-C11-C12 142° | 3.81 |